# Geometry, calculated (isolated molecules, Å, at the energy minimum)

19
C8H7N3O
C 0.124 -1.292 -0.489
O 0.897 -1.987 0.389
N 0.305 0.613 0.940
H 0.332 -4.229 -1.922
H 1.190 1.852 2.821
C -1.207 2.007 -0.827
C -0.760 2.653 0.306
N 0.478 2.397 2.369
H 0.547 3.393 2.462
H 1.635 -3.911 0.459
C -0.220 -2.080 -1.546
C 0.015 1.889 1.190
H -0.998 3.687 0.502
C -0.187 0.100 -0.191
H -1.813 2.533 -1.554
H -0.826 -1.772 -2.378
N -0.937 0.727 -1.101
C 1.042 -3.231 -0.124
C 0.382 -3.350 -1.305
SMILES: Nc1ccnc(-c2ccco2)n1

24
C10H12O2
H -1.755 1.937 3.411
H 0.525 1.373 0.669
C 0.485 -0.721 -2.945
C 0.285 -1.420 0.785
C 0.811 0.926 1.621
H -1.962 -0.118 -0.025
C -0.707 -0.041 -3.173
C -0.882 2.073 2.765
H 1.561 1.562 2.086
C -1.588 0.173 -2.120
C -0.082 -0.966 -0.602
H 1.573 -0.892 2.434
H -0.947 0.317 -4.164
H 1.721 -1.710 -1.498
H 1.172 -0.897 -3.760
C -1.275 -0.287 -0.844
O -0.471 3.135 2.386
H -2.518 0.697 -2.289
C 0.793 -1.179 -1.669
H 0.708 -2.424 0.743
O -0.353 0.883 2.474
H 2.215 -0.454 0.856
H -0.611 -1.473 1.402
C 1.303 -0.491 1.456
SMILES: O=COCCCc1ccccc1